Calculated deprotonation enthalpies of C=CCC(=O)c1cccc(C=O)c1 (isolated molecules, 298.15 K, from a machine-learned potential, ±2 kJ/mol)

ion formed: atom, deprotonation enthalpy (kJ/mol)
C=C[CH-]C(=O)c1cccc(C=O)c1: C, 1431.8